# Conformers of CCO[C@H]1NCCC[C@@H](/N=C/n2ccnc2)N1, calculated (gas phase, atoms numbered as in the SMILES, hydrogens last, ±0.004 eV)

conformer: shape | relative energy (eV)
1: C1-C2-O3-C4 -87°; C2-O3-C4-N5 159°; C8-C9-N10-C11 128°; N10-C11-N12-C13 0° | 0.000
2: C1-C2-O3-C4 -177°; C2-O3-C4-N5 165°; C8-C9-N10-C11 -121°; N10-C11-N12-C13 1° | 0.036
3: C1-C2-O3-C4 -176°; C2-O3-C4-N5 165°; C8-C9-N10-C11 -122°; N10-C11-N12-C13 179° | 0.065
4: C1-C2-O3-C4 -88°; C2-O3-C4-N5 160°; C8-C9-N10-C11 -122°; N10-C11-N12-C13 -179° | 0.113
5: C1-C2-O3-C4 -91°; C2-O3-C4-N5 157°; C8-C9-N10-C11 -102°; N10-C11-N12-C13 0° | 0.170